Computed bond dissociation enthalpy by substituent (gas phase, 298.15 K, ±1.9 kJ/mol)

| substituent | molecule | product | bond dissociation enthalpy (kJ/mol) |
| --- | --- | --- | --- |
| phenyl | C=Cc1ccc(-c2ccccc2)[nH]1 | C=Cc1[c]cc(-c2ccccc2)[nH]1 + [H] | 499 |
| aminomethyl | C=Cc1ccc(CN)[nH]1 | C=Cc1[c]cc(CN)[nH]1 + [H] | 499 |
| benzyl | C=Cc1ccc(Cc2ccccc2)[nH]1 | C=Cc1[c]cc(Cc2ccccc2)[nH]1 + [H] | 499 |
| ethyl | C=Cc1ccc(CC)[nH]1 | C=Cc1[c]cc(CC)[nH]1 + [H] | 499 |
| hydroxy | C=Cc1ccc(O)[nH]1 | C=Cc1[c]cc(O)[nH]1 + [H] | 499 |
| H | C=Cc1ccc[nH]1 | C=Cc1[c]cc[nH]1 + [H] | 500 |
| 2-thienyl | C=Cc1ccc(-c2cccs2)[nH]1 | C=Cc1[c]cc(-c2cccs2)[nH]1 + [H] | 501 |
| methylsulfonyl | C=Cc1ccc(S(C)(=O)=O)[nH]1 | C=Cc1[c]cc(S(C)(=O)=O)[nH]1 + [H] | 501 |

| substituent | molecule | product | bond dissociation enthalpy (kJ/mol) |
| --- | --- | --- | --- |
| carboxy | CC(CCO)CC(=O)O | [CH3] + O=C(O)C[CH]CCO | 363 |
| methyl | CCC(C)CCO | CC[CH]CCO + [CH3] | 365 |
| methylthio | CSCC(C)CCO | CSC[CH]CCO + [CH3] | 365 |
| isopropyl | CC(C)CC(C)CCO | CC(C)C[CH]CCO + [CH3] | 366 |
| benzyl | CC(CCO)CCc1ccccc1 | [CH3] + OCC[CH]CCc1ccccc1 | 367 |
| hydroxy | CC(CO)CCO | [CH3] + OC[CH]CCO | 368 |
| acetoxy | CC(=O)OCC(C)CCO | CC(=O)OC[CH]CCO + [CH3] | 372 |
| cyano | CC(CC#N)CCO | [CH3] + N#CC[CH]CCO | 373 |

| substituent | molecule | product | bond dissociation enthalpy (kJ/mol) |
| --- | --- | --- | --- |
| cyclopropyl | COC(=O)c1ccc(C2CC2)cn1 | COC(=O)c1c[c]c(C2CC2)cn1 + [H] | 462 |
| acetyl | COC(=O)c1ccc(C(C)=O)cn1 | COC(=O)c1c[c]c(C(C)=O)cn1 + [H] | 469 |
| phenyl | COC(=O)c1ccc(-c2ccccc2)cn1 | COC(=O)c1c[c]c(-c2ccccc2)cn1 + [H] | 470 |
| methoxy | COC(=O)c1ccc(OC)cn1 | COC(=O)c1c[c]c(OC)cn1 + [H] | 470 |
| acetamido | COC(=O)c1ccc(NC(C)=O)cn1 | COC(=O)c1c[c]c(NC(C)=O)cn1 + [H] | 474 |
| methylsulfonyl | COC(=O)c1ccc(S(C)(=O)=O)cn1 | COC(=O)c1c[c]c(S(C)(=O)=O)cn1 + [H] | 477 |
| cyano | COC(=O)c1ccc(C#N)cn1 | COC(=O)c1c[c]c(C#N)cn1 + [H] | 478 |
| fluoro | COC(=O)c1ccc(F)cn1 | COC(=O)c1c[c]c(F)cn1 + [H] | 481 |